**Computed geometry and vibrations (gas phase, Å, at the energy minimum)**

CC(=O)c1cc(C)cnc1Cc1cc[nH]c1Cl, C13H13ClN2O

30
C13H13ClN2O
H -1.0502 2.4203 1.1367
C -0.3590 0.5422 -0.8126
C 2.1411 2.7284 -2.6505
N 1.2437 -0.8628 -1.8960
C 1.8398 0.2399 -2.3650
C -0.4369 -1.9576 0.9241
H 0.7667 -1.5313 3.9955
O -2.6498 0.1848 -0.3714
C 0.2435 -1.6958 3.0713
H 0.1342 -2.8188 -0.9560
H 2.7136 0.0736 -2.9845
C -1.6092 0.6796 0.0064
H -0.8306 0.8863 1.9641
H -0.0742 2.6573 -1.0339
C -1.4922 -2.1963 1.7679
C 0.6693 -1.6369 1.7695
N -1.0851 -2.0387 3.0623
C 0.1570 -0.7234 -1.1394
C 0.2959 1.6691 -1.2828
H 3.0958 2.4382 -3.0843
Cl -3.1043 -2.6200 1.4161
H 1.6647 -1.3915 1.4394
H -2.4791 1.5434 1.7524
C 1.4213 1.5351 -2.0948
H 1.5519 3.2128 -3.4292
H -1.4769 -2.0924 -0.9205
C -0.4493 -1.9829 -0.5730
H -1.6754 -2.1692 3.8618
C -1.4978 1.4398 1.2993
H 2.3315 3.4669 -1.8728

Frequencies (harmonic, cm-1): 34, 40, 52, 62, 83, 112, 130, 144, 157, 172, 206, 255, 294, 300, 348, 382, 388, 412, 445, 464, 506, 535, 554, 604, 625, 630, 651, 705, 714, 729, 780, 819, 862, 905, 916, 928, 940, 956, 987, 1015, 1040, 1041, 1068, 1089, 1096, 1140, 1181, 1216, 1236, 1245, 1260, 1290, 1304, 1323, 1351, 1390, 1420, 1425, 1435, 1468, 1474, 1478, 1479, 1491, 1495, 1504, 1514, 1605, 1618, 1648, 1755, 3033, 3040, 3062, 3106, 3107, 3114, 3128, 3157, 3158, 3160, 3244, 3276, 3688
Zero-point energy: 6.397 eV
Entropy at 298.15 K (vibrations below 60 cm^-1 counted as 60): 542.8 J/(mol K)
Rotational constants (GHz): 0.836, 0.277, 0.262

CC(=O)c1cc(/C=C/c2cccc(CO)c2)ccn1, C16H15NO2

34
C16H15NO2
C -3.8832 -3.4875 1.1590
H -2.6342 -3.9026 3.5308
C -0.1299 -0.2971 0.4806
H -3.2456 -5.3195 1.1682
C -0.9539 -2.5627 3.3904
C -1.9378 -1.9141 0.8900
C 1.5840 2.6658 -3.6529
C 1.8751 2.5716 -2.1801
H 1.2797 0.4835 1.8305
H 0.6199 -1.1756 2.9869
H -0.5634 -2.8237 4.3640
O 0.7918 1.9008 -4.1639
C 3.0159 3.3526 -0.3751
C 0.8830 0.5151 0.8226
H -4.7514 -2.9960 1.5970
H -3.9461 -3.3615 0.0747
H 2.0622 4.7085 -4.0350
H 3.7287 4.0632 0.0225
C 1.2372 1.5945 -1.4289
H 2.0134 3.6533 -5.4777
H -0.5424 -0.2272 -0.5198
H 3.3805 3.6046 -4.3232
C 1.5066 1.4991 -0.0621
C -2.1169 -3.1705 2.9266
C -2.6162 -2.8476 1.6670
C -0.2890 -1.6257 2.6133
C 2.3044 3.7249 -4.4350
O -4.0042 -4.8517 1.5237
H 0.5553 0.9283 -1.9363
N 2.7549 3.4487 -1.6785
H -2.3153 -1.6670 -0.0959
C 2.4289 2.4096 0.4587
C -0.7784 -1.2804 1.3488
H 2.6864 2.3863 1.5092

Frequencies (harmonic, cm-1): 10, 30, 37, 48, 60, 76, 128, 140, 149, 171, 205, 222, 232, 271, 302, 317, 357, 405, 407, 441, 471, 501, 517, 545, 553, 601, 625, 653, 658, 706, 751, 754, 791, 804, 842, 884, 907, 919, 928, 932, 936, 987, 992, 993, 995, 1002, 1011, 1015, 1046, 1082, 1108, 1114, 1133, 1187, 1190, 1212, 1220, 1253, 1277, 1290, 1313, 1316, 1341, 1346, 1354, 1380, 1397, 1418, 1453, 1466, 1469, 1473, 1508, 1511, 1530, 1594, 1632, 1642, 1652, 1688, 1755, 3024, 3058, 3089, 3130, 3154, 3158, 3164, 3171, 3174, 3184, 3192, 3196, 3206, 3214, 3834
Zero-point energy: 7.413 eV
Entropy at 298.15 K (vibrations below 60 cm^-1 counted as 60): 571.6 J/(mol K)
Rotational constants (GHz): 0.864, 0.129, 0.113

CC(=O)c1cc(/C=C\c2cccc(CO)c2)ccn1, C16H15NO2

34
C16H15NO2
C -0.6399 2.1149 -0.1260
H 4.1722 1.2500 -1.8361
C 2.7979 0.5804 -0.3644
H -1.2323 3.8751 -1.2183
H 4.8924 0.2897 -0.5108
C -1.4172 -1.1098 0.0083
H 0.4004 0.4486 0.7950
C 1.6496 1.5262 -0.5523
H 1.3119 -1.7126 -0.9129
C 4.1623 1.0508 -0.7656
C 0.4554 1.2824 0.1130
H -3.0608 -0.8604 2.9577
N 1.8508 2.5522 -1.3894
H -2.5125 2.9015 0.5710
H 4.3947 1.9941 -0.2740
O 2.6003 -0.5346 0.0847
C -1.2928 -3.1756 1.2277
H 0.4146 -3.8747 -0.6250
C -2.4802 -1.2997 2.1569
C 0.8120 3.3592 -1.5990
C -2.1367 -0.5190 1.0483
H -1.1721 -0.5396 -0.8765
O 0.7353 -2.0686 -1.6006
C -1.9578 1.9720 0.5095
H -3.5249 1.0697 1.4977
H -0.9402 -4.1957 1.3097
H 0.9783 4.1864 -2.2768
H -0.7775 -3.3668 -1.8176
C -0.1352 -3.0111 -1.0114
H -2.3169 -3.2100 3.1141
C -2.5683 0.8866 1.0201
C -0.4300 3.1828 -1.0017
C -2.0602 -2.6200 2.2457
C -0.9726 -2.4243 0.0989

Frequencies (harmonic, cm-1): 27, 31, 45, 81, 97, 117, 129, 139, 165, 200, 206, 221, 265, 300, 356, 399, 408, 420, 447, 480, 496, 516, 539, 540, 575, 601, 608, 656, 711, 723, 732, 757, 766, 769, 820, 872, 891, 916, 946, 951, 968, 990, 993, 995, 999, 1011, 1013, 1017, 1047, 1080, 1115, 1118, 1133, 1160, 1185, 1202, 1233, 1240, 1264, 1288, 1302, 1315, 1321, 1344, 1392, 1396, 1437, 1452, 1453, 1465, 1473, 1478, 1506, 1510, 1520, 1590, 1629, 1642, 1654, 1678, 1740, 3014, 3058, 3077, 3130, 3139, 3160, 3172, 3172, 3174, 3178, 3194, 3198, 3201, 3227, 3734
Zero-point energy: 7.445 eV
Entropy at 298.15 K (vibrations below 60 cm^-1 counted as 60): 548.1 J/(mol K)
Rotational constants (GHz): 0.540, 0.304, 0.222

CC(=O)c1cc(/C=N/[C@H]2CC[C@]2(C#N)CNc2cc(O)on2)[nH]n1, C15H16N6O3

40
C15H16N6O3
H -0.5940 -3.3965 -1.3675
C 2.0494 3.9663 -0.3448
H 0.0370 2.2266 -1.4515
H -1.7539 -2.2677 -2.0918
C -4.5387 -4.8232 0.4474
N -3.8028 -2.9891 -0.5830
C 3.8796 5.4615 0.7080
H -0.9285 0.2603 -1.7501
C -3.4039 -2.9973 0.6707
H 0.2788 -1.3068 -3.2678
H -5.5957 -6.1546 -0.3396
N 2.8450 2.0949 0.4680
O 3.4191 6.4898 0.2536
C 5.1195 5.4279 1.5554
H 2.9670 1.1236 0.7014
H -2.8371 -0.7291 -0.4618
C -2.1124 -0.9607 0.3173
H -1.9285 -0.0544 0.8962
O -5.1929 -5.9795 0.5169
H -3.6646 -4.4193 2.4107
N -2.6983 -1.9457 1.2000
H 4.8988 4.9755 2.5210
C 0.3064 -1.4870 -2.1969
H 5.4894 6.4398 1.6834
C 1.8446 2.6039 -0.2958
C -0.8055 -2.3508 -1.5677
H -2.1415 -2.1858 2.0041
H 5.8750 4.8036 1.0803
N 3.6834 3.0225 0.9187
H 1.2964 -1.8315 -1.9033
C 3.2096 4.1732 0.4277
N 0.8021 -2.2303 1.5442
C -0.1320 -0.3301 -1.2790
C 0.1307 -1.8441 0.6842
N 0.8934 0.4834 -0.6975
C 0.8304 1.7437 -0.8751
C -3.8348 -4.1515 1.3859
O -4.5565 -4.1878 -0.7220
C -0.8003 -1.3852 -0.3456
H 1.4663 4.7116 -0.8543

Frequencies (harmonic, cm-1): 13, 16, 30, 39, 44, 61, 69, 74, 96, 112, 122, 154, 161, 180, 195, 210, 216, 261, 280, 311, 318, 343, 364, 388, 400, 412, 450, 495, 505, 515, 532, 552, 559, 620, 642, 654, 663, 669, 688, 700, 706, 710, 728, 753, 760, 789, 849, 856, 896, 924, 939, 955, 959, 964, 999, 1008, 1016, 1039, 1045, 1048, 1065, 1100, 1103, 1133, 1147, 1182, 1191, 1198, 1203, 1235, 1238, 1239, 1260, 1265, 1290, 1319, 1336, 1340, 1372, 1386, 1390, 1397, 1438, 1462, 1468, 1478, 1478, 1481, 1490, 1503, 1507, 1575, 1590, 1597, 1697, 1719, 1750, 2280, 2988, 3053, 3055, 3055, 3079, 3096, 3117, 3128, 3142, 3162, 3170, 3279, 3293, 3605, 3640, 3816
Zero-point energy: 8.409 eV
Entropy at 298.15 K (vibrations below 60 cm^-1 counted as 60): 667.1 J/(mol K)
Rotational constants (GHz): 0.847, 0.070, 0.069

CC(=O)c1cc(/C=N\[C@H]2CC[C@@]2(C#N)CNc2cc(O)on2)[nH]n1, C15H16N6O3

40
C15H16N6O3
C 0.6056 -2.9789 -0.0071
C 2.4610 2.4295 -0.1270
H 1.2919 3.1875 2.9543
H -0.9505 -3.7032 -0.7457
H 3.2453 1.1894 2.2474
H -1.7764 0.1230 2.4844
H -1.6178 -3.2958 -3.2979
O -2.1692 -0.3395 -3.8427
C -2.4951 -2.6853 -3.5157
H -0.1037 1.9248 -0.2369
H 1.9433 -1.9501 -1.3879
N -1.9879 -1.4282 0.4516
H 2.3373 4.1711 1.8914
H -2.6905 -2.6926 -4.5829
C -2.2468 -1.2720 -3.0701
C 1.7146 2.1458 1.0989
N -2.1991 -2.0195 -0.7233
N 0.9766 -1.6711 1.7723
C -1.3214 0.5754 1.6049
H 2.9853 0.0701 -0.0257
C -2.0715 -1.0317 -1.6183
N -0.5411 1.5535 1.8305
C 0.2503 3.7245 1.1090
O 0.2804 -2.8078 1.2841
H -1.8852 -1.9976 1.2761
H 0.4634 4.3109 0.2176
H -3.3326 -3.1152 -2.9689
H -1.5987 1.1268 -1.4962
C -1.6611 -0.1121 0.3507
C 1.5292 3.4464 1.9257
C 1.7032 -1.2613 0.7527
C -1.7358 0.1852 -0.9989
H -0.6080 4.1330 1.6333
H 1.6224 0.5597 2.5444
N 2.5375 -0.1817 0.8397
N 3.0647 2.5972 -1.1006
C 1.5169 -2.0671 -0.4093
C 0.1749 2.2157 0.7727
O -0.0168 -3.9630 -0.6579
C 2.3053 0.9043 1.7714

Frequencies (harmonic, cm-1): 18, 27, 42, 50, 62, 84, 95, 107, 132, 139, 146, 160, 168, 180, 208, 232, 248, 277, 280, 318, 331, 366, 387, 404, 443, 467, 487, 500, 510, 538, 547, 556, 574, 579, 607, 644, 648, 662, 684, 700, 712, 714, 735, 770, 774, 793, 848, 852, 910, 925, 933, 942, 956, 964, 988, 1006, 1015, 1022, 1041, 1044, 1048, 1075, 1104, 1113, 1152, 1170, 1202, 1210, 1215, 1225, 1235, 1256, 1275, 1280, 1284, 1292, 1307, 1339, 1366, 1372, 1394, 1416, 1433, 1443, 1473, 1480, 1481, 1485, 1495, 1500, 1509, 1573, 1592, 1600, 1703, 1708, 1754, 2276, 3048, 3050, 3084, 3091, 3103, 3117, 3122, 3135, 3149, 3160, 3170, 3282, 3288, 3608, 3610, 3624
Zero-point energy: 8.432 eV
Entropy at 298.15 K (vibrations below 60 cm^-1 counted as 60): 641.9 J/(mol K)
Rotational constants (GHz): 0.369, 0.192, 0.166